# Isomers, calculated (isolated molecules, 298.15 K)

## C13H27N2O4P (±0.013 eV)

| isomer | relative enthalpy (eV) |
| --- | --- |
| CO[C@@]1(CCO)[C@H]2C[C@@H](NO)CC[C@@](NO)(P(C)C)[C@@H]21 | 0.089 |
| CO[C@@]1(CCO)[C@@H]2C[C@H](NO)CC[C@](NO)(P(C)C)[C@H]21 | 0.079 |
| CO[C@@]1(CCO)[C@@H]2C[C@H](NO)CC[C@@](NO)(P(C)C)[C@H]21 | 0.022 |
| CO[C@@]1(CCO)[C@@H]2C[C@H](NO)CC[C@@](NO)(P(C)C)[C@@H]21 | 0.000 |

## C17H16F2N4O (±0.04 eV)

| isomer | relative enthalpy (eV) |
| --- | --- |
| CC(=O)c1cncc(N(C)c2c(F)cccc2C#N)c1N[C@@H](C)F | 0.395 |
| COc1nc2c([C@@H](C)c3cccnc3)c(C)ncc2nc1C(F)F | 0.000 |